# Conformers, calculated (isolated molecules, atoms numbered as in the SMILES, hydrogens last, ±0.004 eV)

## CC(=O)O/C=C/C(=O)CBr

conformer,shape,ΔE (eV)
1,C1-C2-O4-C5 -179°; C2-O4-C5-C6 -179°; C5-C6-C7-O8 1°; C6-C7-C9-Br10 -61°,0.000
2,C1-C2-O4-C5 177°; C2-O4-C5-C6 175°; C5-C6-C7-O8 178°; C6-C7-C9-Br10 -75°,0.003
3,C1-C2-O4-C5 -180°; C2-O4-C5-C6 180°; C5-C6-C7-O8 180°; C6-C7-C9-Br10 -180°,0.066
4,C1-C2-O4-C5 178°; C2-O4-C5-C6 -8°; C5-C6-C7-O8 -3°; C6-C7-C9-Br10 -65°,0.107

## CC(=O)O/C=C\C(=O)CBr

conformer,shape,ΔE (eV)
1,C1-C2-O4-C5 178°; C2-O4-C5-C6 -170°; C5-C6-C7-O8 -173°; C6-C7-C9-Br10 72°,0.000
2,C1-C2-O4-C5 -180°; C2-O4-C5-C6 -179°; C5-C6-C7-O8 0°; C6-C7-C9-Br10 63°,0.066
3,C1-C2-O4-C5 -180°; C2-O4-C5-C6 -180°; C5-C6-C7-O8 -180°; C6-C7-C9-Br10 180°,0.070
4,C1-C2-O4-C5 -179°; C2-O4-C5-C6 -178°; C5-C6-C7-O8 -180°; C6-C7-C9-Br10 179°,0.071

## C=C/C=C(/C(=O)C#N)[N+](=O)[O-]

conformer,shape,ΔE (eV)
1,C1-C2-C3-C4 180°; C3-C4-C5-O6 -180°; C3-C4-N9-O10 -91°,0.000
2,C1-C2-C3-C4 -179°; C3-C4-C5-O6 -11°; C3-C4-N9-O10 -43°,0.038
3,C1-C2-C3-C4 31°; C3-C4-C5-O6 -179°; C3-C4-N9-O10 85°,0.142
4,C1-C2-C3-C4 33°; C3-C4-C5-O6 4°; C3-C4-N9-O10 74°,0.232

## Cc1nc(C(=O)[C@H]2CC[C@H](C(F)(F)F)CC[C@H](C#N)C2)n[nH]1

conformer,shape,ΔE (eV)
1,N3-C4-C5-O6 -175°; C4-C5-C7-C8 72°; C9-C10-C11-F12 -66°,0.000
2,N3-C4-C5-O6 -168°; C4-C5-C7-C8 70°; C9-C10-C11-F12 176°,0.013
3,N3-C4-C5-O6 9°; C4-C5-C7-C8 75°; C9-C10-C11-F12 -63°,0.019
4,N3-C4-C5-O6 -15°; C4-C5-C7-C8 165°; C9-C10-C11-F12 -65°,0.022
5,N3-C4-C5-O6 -21°; C4-C5-C7-C8 -180°; C9-C10-C11-F12 -65°,0.028